## Enthalpies of isomers, calculated (gas phase, 298.15 K)

### C7H10FN (±0.018 eV)

isomer: relative enthalpy (eV)
C=C(C)[C@H](F)CCC#N: 0.000
C#C[C@H]1CCC[C@H](F)N1: 0.871
C#CC1CCN(F)CC1: 2.873

### C4H8BNO4 (±0.009 eV)

CO[C@H]1NC(=O)[C@@H]1B(O)O: 0.000
CO[C@H]1NC(=O)[C@H]1B(O)O: 0.017

### C16H16N2O2 (±0.04 eV)

O=C(O)c1cnc2c(c1)C[C@H](Cc1ccccc1)CN2: 0.000
N#Cc1c(CNCCO)ccc2cc3c(cc12)CCO3: 1.603

### C8H12O (±0.008 eV)

CC#C[C@H]1C[C@@H]1COC: 0.000
CC#C[C@H]1C[C@H]1COC: 0.005

### C13H15ClO (±0.011 eV)

CC(C)[C@H](C=O)/C=C/c1ccc(Cl)cc1: 0.000
CC(C)[C@H](C=O)/C=C\c1ccc(Cl)cc1: 0.036

### C13H11NO2 (±0.03 eV)

O=C(O)c1ccc2ccc(C3CC3)cc2n1: 0.000
C=Cc1ccc2ccc(OC(C)=O)nc2c1: 0.021
C=Cc1ccc2ccc(C(=O)OC)nc2c1: 0.280
COc1ccc(-c2ccc(CC#N)o2)cc1: 1.260

### C4H4ClF3O (±0.008 eV)

C/C(Cl)=C/OC(F)(F)F: 0.000
C/C(Cl)=C\OC(F)(F)F: 0.005

### C10H17O2P (±0.01 eV)

CP(C)CC(=O)/C=C(\O)C1CCC1: 0.000
CP(C)CC(=O)/C=C(/O)C1CCC1: 0.464